## Computed conformers (gas phase, atoms numbered as in the SMILES, hydrogens last, from a machine-learned potential, ±0.4 kJ/mol)

### O=Cc1occ(N[C@H]2C[C@H](Nc3nscc3C(=O)O)S2)c1Br

conformer	shape	energy above the lowest (kJ/mol)
1	O1-C2-C3-O4 0°; C5-C6-N7-C8 -10°; C6-N7-C8-C9 -175°; C9-C10-N11-C12 -54°; C10-N11-C12-N13 16°; hydrogen bond N11-H···O18 2.02 Å	0.00
2	O1-C2-C3-O4 -180°; C5-C6-N7-C8 -13°; C6-N7-C8-C9 -171°; C9-C10-N11-C12 87°; C10-N11-C12-N13 5°; hydrogen bond N11-H···O18 2.09 Å	6.34
3	O1-C2-C3-O4 0°; C5-C6-N7-C8 -11°; C6-N7-C8-C9 -173°; C9-C10-N11-C12 84°; C10-N11-C12-N13 -14°	12.65
4	O1-C2-C3-O4 1°; C5-C6-N7-C8 7°; C6-N7-C8-C9 -61°; C9-C10-N11-C12 83°; C10-N11-C12-N13 -8°; hydrogen bond N11-H···O18 2.10 Å	12.69
5	O1-C2-C3-O4 0°; C5-C6-N7-C8 -17°; C6-N7-C8-C9 84°; C9-C10-N11-C12 -53°; C10-N11-C12-N13 14°; hydrogen bond N11-H···O18 2.02 Å	16.07

### O=Cc1occ(N[C@H]2C[C@@H](Nc3nscc3C(=O)O)S2)c1Br

conformer	shape	energy above the lowest (kJ/mol)
1	O1-C2-C3-O4 -180°; C5-C6-N7-C8 -10°; C6-N7-C8-C9 -173°; C9-C10-N11-C12 -171°; C10-N11-C12-N13 15°; hydrogen bond N11-H···O18 2.07 Å	0.00
2	O1-C2-C3-O4 180°; C5-C6-N7-C8 -12°; C6-N7-C8-C9 -174°; C9-C10-N11-C12 -176°; C10-N11-C12-N13 16°; hydrogen bond N11-H···O18 2.07 Å	0.08
3	O1-C2-C3-O4 180°; C5-C6-N7-C8 -11°; C6-N7-C8-C9 -173°; C9-C10-N11-C12 -87°; C10-N11-C12-N13 -8°; hydrogen bond N11-H···O18 2.09 Å	6.23
4	O1-C2-C3-O4 0°; C5-C6-N7-C8 -14°; C6-N7-C8-C9 85°; C9-C10-N11-C12 175°; C10-N11-C12-N13 16°; hydrogen bond N11-H···O18 2.11 Å	11.18
5	O1-C2-C3-O4 179°; C5-C6-N7-C8 -23°; C6-N7-C8-C9 -167°; C9-C10-N11-C12 -84°; C10-N11-C12-N13 10°	15.09

### O=Cc1ocnc1CCO

conformer	shape	energy above the lowest (kJ/mol)
1	O1-C2-C3-O4 -180°; N6-C7-C8-C9 -38°; C7-C8-C9-O10 70°; C8-C9-O10-H17 -57°; hydrogen bond O10-H···N6 2.10 Å	0.00
2	O1-C2-C3-O4 174°; N6-C7-C8-C9 -94°; C7-C8-C9-O10 -56°; C8-C9-O10-H17 -41°; hydrogen bond O10-H···O1 2.11 Å	0.07
3	O1-C2-C3-O4 0°; N6-C7-C8-C9 -43°; C7-C8-C9-O10 71°; C8-C9-O10-H17 -55°; hydrogen bond O10-H···N6 2.10 Å	3.72
4	O1-C2-C3-O4 178°; N6-C7-C8-C9 -96°; C7-C8-C9-O10 -179°; C8-C9-O10-H17 70°	8.28
5	O1-C2-C3-O4 0°; N6-C7-C8-C9 -91°; C7-C8-C9-O10 -68°; C8-C9-O10-H17 171°	8.31

### O=Cc1onc([C@H](O)Cl)c1C(F)(F)F

conformer	shape	energy above the lowest (kJ/mol)
1	O1-C2-C3-O4 -1°; N5-C6-C7-O8 13°; C6-C7-O8-H17 -38°; C6-C10-C11-F12 -91°	0.00
2	O1-C2-C3-O4 -176°; N5-C6-C7-O8 -121°; C6-C7-O8-H17 -63°; C6-C10-C11-F12 -8°	2.73
3	O1-C2-C3-O4 -2°; N5-C6-C7-O8 -137°; C6-C7-O8-H17 180°; C6-C10-C11-F12 -78°	5.18
4	O1-C2-C3-O4 178°; N5-C6-C7-O8 -125°; C6-C7-O8-H17 177°; C6-C10-C11-F12 -117°	9.05

### O=Cc1oncc1COCN1CCC[C@H](OCc2cnccn2)C1

conformer	shape	energy above the lowest (kJ/mol)
1	O1-C2-C3-O4 -178°; C6-C7-C8-O9 -32°; C7-C8-O9-C10 -115°; C8-O9-C10-N11 85°; O9-C10-N11-C12 57°; C10 on N11 equatorial; O16 on C15 equatorial	0.00
2	O1-C2-C3-O4 176°; C6-C7-C8-O9 -82°; C7-C8-O9-C10 -168°; C8-O9-C10-N11 67°; O9-C10-N11-C12 68°; C10 on N11 equatorial; O16 on C15 axial	5.51
3	O1-C2-C3-O4 -180°; C6-C7-C8-O9 -59°; C7-C8-O9-C10 -71°; C8-O9-C10-N11 -61°; O9-C10-N11-C12 -72°	15.99
4	O1-C2-C3-O4 178°; C6-C7-C8-O9 13°; C7-C8-O9-C10 -177°; C8-O9-C10-N11 -177°; O9-C10-N11-C12 -69°	20.32
5	O1-C2-C3-O4 -178°; C6-C7-C8-O9 -28°; C7-C8-O9-C10 -78°; C8-O9-C10-N11 177°; O9-C10-N11-C12 63°	22.54

### O=Cc1sc(N[C@H]2NC[C@H]3CCS[C@H]32)cc1C(=O)[C@H]1CCCN1

conformer	shape	energy above the lowest (kJ/mol)
1	O1-C2-C3-S4 3°; S4-C5-N6-C7 20°; C5-N6-C7-N8 74°; C15-C16-C17-O18 21°; C16-C17-C19-C20 56°	0.00
2	O1-C2-C3-S4 -3°; S4-C5-N6-C7 166°; C5-N6-C7-N8 74°; C15-C16-C17-O18 152°; C16-C17-C19-C20 -49°	3.50
3	O1-C2-C3-S4 -3°; S4-C5-N6-C7 -178°; C5-N6-C7-N8 64°; C15-C16-C17-O18 160°; C16-C17-C19-C20 -175°	5.31
4	O1-C2-C3-S4 4°; S4-C5-N6-C7 -31°; C5-N6-C7-N8 71°; C15-C16-C17-O18 -157°; C16-C17-C19-C20 160°	7.51